## Computed isomers (isolated molecules, 298.15 K)

### C12H22Si (±0.2 kcal/mol)

isomer: relative enthalpy (kcal/mol)
CC#C[C@@H]1CC[C@@H]([Si](C)(C)C)CC1: 0.0
CC#C[C@@H]1CC[C@H]([Si](C)(C)C)CC1: 0.1

### C6H9NOS (±0.4 kcal/mol)

C=CS[C@H](C=C)C(N)=O: 0.0
C=C[C@H](CCO)SC#N: 9.6
C=C[C@H](CC#N)[S@](C)=O: 17.7
C=C[C@H](COC)SC#N: 20.5

### C13H20N2O (±0.7 kcal/mol)

CC(C)[C@H](NC(=O)c1ccccc1)N(C)C: 0.0
CN(C)[C@H]1CC[C@H]([C@H](O)c2ccccn2)C1: 15.9
CN(C)[C@H]1CN(Cc2ccccc2)CCO1: 29.0

### C14H17N (±0.2 kcal/mol)

CC[C@H]1CC[C@H](c2ccc(C#N)cc2)C1: 0.0
CC[C@H]1CC[C@@H](c2ccc(C#N)cc2)C1: 0.0